**Acidities, calculated (gas phase, 298.15 K, from a machine-learned potential, ±1.9 kJ/mol)**

C=CCC(=O)NCO

ion formed        atom  deprotonation enthalpy (kJ/mol)
C=CCC(=O)[N-]CO   N     1469.1
C=C[CH-]C(=O)NCO  C     1477.4
C=CCC(=O)NC[O-]   O     1514.8

C#Cc1cocc1O

ion formed      atom  deprotonation enthalpy (kJ/mol)
C#Cc1cocc1[O-]  O     1458.7
[C-]#Cc1cocc1O  C     1519.3

C=CC(=O)CC#N

ion formed        atom  deprotonation enthalpy (kJ/mol)
C=CC(=O)[CH-]C#N  C     1394.6

C#CCC=CCOC=C

ion formed       atom  deprotonation enthalpy (kJ/mol)
[C-]#CCC=CCOC=C  C     1577.1